**Reaction enthalpies from bond strengths (calculated, gas phase, 298.15 K, bond dissociation enthalpies in kcal/mol, ±0.6 kcal/mol)**

Cn1nnc2c(OCCCO)c(F)ccc21 + Cl → Cn1nnc2c(OCCCO)c(F)cc(Cl)c21 + [H][H]; broken C-H in Cn1nnc2c(OCCCO)c(F)ccc21 115.3, Cl-H in Cl 103.0; formed C-Cl in Cn1nnc2c(OCCCO)c(F)cc(Cl)c21 94.4, H-H in [H][H] 104.1; ΔH 218.3 - 198.5 = 19.8 kcal/mol